# Heats of reaction (computed, isolated molecules, 298.15 K, from a machine-learned potential, ±0.8 kcal/mol)

| reaction | type | ΔH (kcal/mol) | Gibbs energy of reaction (kcal/mol) | log10 K |
| --- | --- | --- | --- | --- |
| CC(=O)Oc1cscc1OC(C)=O + O = CC(=O)O + CC(=O)Oc1cscc1O | hydrolysis of the C(=O)-O bond | -2.0 | -3.6 | 2.7 |
| CC(=O)Oc1cscc1OC(C)=O + O[N+](=O)[O-] = CC(=O)Oc1csc([N+](=O)[O-])c1OC(C)=O + O | nitration of the aromatic ring with nitric acid | -24.0 | -22.4 | 16.4 |
| CC(=O)Oc1cscc1OC(C)=O + ClCl = CC(=O)Oc1csc(Cl)c1OC(C)=O + Cl | chlorination of the aromatic ring | -24.5 | -24.2 | 17.7 |
| CC(=O)Oc1cscc1OC(C)=O + ClCl = CC(=O)Oc1cscc1OC(=O)CCl + Cl | chlorination of a saturated carbon | -22.5 | -21.4 | 15.7 |
| CC(=O)Oc1cscc1S(C)(=O)=O + O[N+](=O)[O-] = CC(=O)Oc1c(S(C)(=O)=O)csc1[N+](=O)[O-] + O | nitration of the aromatic ring with nitric acid | -21.5 | -20.8 | 15.2 |
| CC(=O)Oc1cscc1S(C)(=O)=O + ClCl = CC(=O)Oc1csc(Cl)c1S(C)(=O)=O + Cl | chlorination of the aromatic ring | -22.7 | -22.1 | 16.2 |
| CC(=O)Oc1cscc1S(C)(=O)=O + O = CC(=O)O + CS(=O)(=O)c1cscc1O | hydrolysis of the C(=O)-O bond | -4.0 | -6.0 | 4.4 |
| CC(=O)Oc1cscc1S(C)(=O)=O + ClCl = CC(=O)Oc1c(S(C)(=O)=O)csc1Cl + Cl | chlorination of the aromatic ring | -24.0 | -23.9 | 17.5 |